**Computed electron affinities of radicals (gas phase, 298.15 K, ±0.6 kcal/mol)**

| radical | anion | electron affinity (kcal/mol) |
| --- | --- | --- |
| CC(=O)OC1C[C](C(C)C)C(=O)O1 | CC(=O)OC1C[C-](C(C)C)C(=O)O1 | 45.2 |
| [CH2]C(=O)OC1CC(C(C)C)C(=O)O1 | [CH2-]C(=O)OC1CC(C(C)C)C(=O)O1 | 52.5 |